## Geometry (computed, isolated molecules, Å, at the energy minimum)

22
C8H12O2
H -3.826 0.084 -0.748
H -2.321 -0.286 1.135
H 1.863 2.025 1.682
C 1.606 1.162 1.066
C 2.403 1.219 -0.160
C -2.755 0.108 -0.884
O 0.126 -1.175 0.727
C -0.430 -0.056 0.061
H -0.399 1.190 1.796
O -0.070 -0.032 -1.293
C 0.094 1.163 0.824
C -0.230 -2.426 0.162
H 0.862 0.209 -1.349
H 1.880 0.267 1.622
C -1.934 -0.093 0.142
H 0.264 -3.183 0.764
H 3.607 1.298 -2.080
H 0.106 -2.499 -0.871
H -0.207 2.053 0.271
H -2.367 0.299 -1.874
C 3.037 1.259 -1.186
H -1.310 -2.585 0.194
SMILES: C#CCC[C@](O)(C=C)OC

47
C15H24N4O2SSi
H 4.368 -5.167 0.794
O -2.716 0.487 -1.951
H -0.969 1.104 2.019
C 2.967 -1.186 -0.235
C -1.790 1.691 2.426
N -1.446 3.087 2.355
S -3.335 1.203 1.551
H 3.992 -1.346 0.055
H -0.761 -2.109 -2.055
H 2.138 -5.978 -1.364
C -2.016 4.118 -1.159
H -1.968 1.392 3.456
H 1.390 -3.919 2.324
H 4.817 -3.801 -0.220
C 4.139 -4.125 0.570
H -0.451 2.835 0.584
H 0.159 -4.282 1.115
H -0.014 5.101 1.181
C 1.193 -4.474 1.407
H -2.177 3.663 2.758
H 2.668 -4.586 -2.314
H 0.978 -4.738 -1.834
H 4.350 -3.540 1.466
H -1.327 -1.735 -0.405
C -0.213 -0.033 -1.361
N 2.466 -0.008 -0.551
C -2.258 1.036 -0.980
H -1.592 6.213 -0.661
H 1.284 -5.539 1.627
N 2.072 -2.257 -0.275
H -1.429 3.456 -1.798
C 0.893 -1.634 -0.624
H -4.034 2.020 -0.537
C -1.245 3.480 0.978
N -0.947 4.893 0.852
H -3.257 3.954 0.587
C -3.045 1.965 -0.085
H -0.262 0.271 -2.405
C -2.479 3.369 0.087
C 2.006 -4.905 -1.509
Si 2.362 -3.972 0.057
C 1.146 -0.327 -0.783
H -2.839 4.508 -1.753
C -0.538 -1.568 -1.137
H -0.168 5.276 -1.108
C -1.120 5.236 -0.575
O -0.990 0.870 -0.568
SMILES: C[Si](C)(C)n1cnc2c1C[C@H]2OC(=O)[C@H]1SCN[C@@H]2NCC[C@H]21